Tautomeric equilibria, calculated (gas phase, 298.15 K, ±0.5 kcal/mol)

tautomer A: tautomer B | ΔH (A to B) (kcal/mol) | ΔG (A to B) (kcal/mol)
- C=C(O)OCC(O)CC(C)=O: CC(=O)CC(O)COC(C)=O | -28.3 | -27.0
- C=C(O)CC(O)COC(C)=O: CC(=O)CC(O)COC(C)=O | -11.4 | -12.2
- C=C(O)CC(O)COC(=C)O: CC(=O)CC(O)COC(C)=O | -40.0 | -39.7
- CC(=O)OCC(O)C=C(C)O: CC(=O)CC(O)COC(C)=O | -9.3 | -9.1
- CC(CN=C1CC=CN1)C1CCC(C(F)(F)F)C1: CC(CNc1ccc[nH]1)C1CCC(C(F)(F)F)C1 | -4.7 | -4.3
- CC(CNC1=NC=CC1)C1CCC(C(F)(F)F)C1: CC(CNc1ccc[nH]1)C1CCC(C(F)(F)F)C1 | -2.6 | -2.5
- COC1CC(=C(C)O)CC=C1O: COC1CC(C(C)=O)CCC1=O | -18.8 | -19.1
- C=C(O)C1CC=C(O)C(OC)C1: COC1CC(C(C)=O)CCC1=O | -19.6 | -20.4
- COC1CC(=C(C)O)CCC1=O: COC1CC(C(C)=O)CCC1=O | -11.4 | -11.7
- COC1CC(C(C)=O)CC=C1O: COC1CC(C(C)=O)CCC1=O | -8.1 | -8.4